Isomers, computed (gas phase, 298.15 K):

C11H20ClNO2S (±1.1 kJ/mol):

{"isomer": "CO[C@H]1C[C@](Cl)(C=O)SCCCN1C(C)C", "enthalpy_above_the_lowest_of_these_kj_per_mol": 6.7}
{"isomer": "CO[C@H]1C[C@@](Cl)(C=O)SCCCN1C(C)C", "enthalpy_above_the_lowest_of_these_kj_per_mol": 0.0}

C7H8BNO3S (±2 kJ/mol):

{"isomer": "O=C(Cc1cccs1)/N=C/B(O)O", "enthalpy_above_the_lowest_of_these_kj_per_mol": 11.3}
{"isomer": "N#C[C@](O)(CB(O)O)c1cccs1", "enthalpy_above_the_lowest_of_these_kj_per_mol": 0.0}

C6H8O3S (±0.8 kJ/mol):

{"isomer": "O=C(O)CC(=O)/C=C\\CS", "enthalpy_above_the_lowest_of_these_kj_per_mol": 6.2}
{"isomer": "O=C(O)CC(=O)/C=C/CS", "enthalpy_above_the_lowest_of_these_kj_per_mol": 0.0}

C5H7NS (±1.4 kJ/mol):

{"isomer": "C#CC[C@H]1C[N@]1S", "enthalpy_above_the_lowest_of_these_kj_per_mol": 329.9}
{"isomer": "CC#C[C@H]1N[C@H]1S", "enthalpy_above_the_lowest_of_these_kj_per_mol": 267.7}
{"isomer": "C#CC/C=N/CS", "enthalpy_above_the_lowest_of_these_kj_per_mol": 238.0}
{"isomer": "C#CC(=N)CSC", "enthalpy_above_the_lowest_of_these_kj_per_mol": 212.2}
{"isomer": "CC#CC(=N)CS", "enthalpy_above_the_lowest_of_these_kj_per_mol": 186.6}
{"isomer": "CC#CCC(N)=S", "enthalpy_above_the_lowest_of_these_kj_per_mol": 134.3}
{"isomer": "N#C[C@H]1CC[C@@H]1S", "enthalpy_above_the_lowest_of_these_kj_per_mol": 92.6}
{"isomer": "N#CC/C=C/CS", "enthalpy_above_the_lowest_of_these_kj_per_mol": 80.3}
{"isomer": "SC1C=CNC=C1", "enthalpy_above_the_lowest_of_these_kj_per_mol": 75.2}
{"isomer": "CS/C(C)=C/C#N", "enthalpy_above_the_lowest_of_these_kj_per_mol": 65.1}
{"isomer": "Cc1ccc(N)s1", "enthalpy_above_the_lowest_of_these_kj_per_mol": 15.9}
{"isomer": "CCc1cscn1", "enthalpy_above_the_lowest_of_these_kj_per_mol": 0.0}